Conformers (calculated, isolated molecules, atoms numbered as in the SMILES, hydrogens last, from a machine-learned potential, ±0.1 kcal/mol)

**Oc1ccc2cccc(C3CC3)c2c1**

conformer	shape	relative energy (kcal/mol)
1	H15-O1-C2-C3 180°; C8-C9-C10-C11 -33°	0.00
2	H15-O1-C2-C3 0°; C8-C9-C10-C11 -142°	4.47

**Oc1cccc2ccc(C3CC3)cc12**

conformer	shape	relative energy (kcal/mol)
1	H15-O1-C2-C3 0°; C8-C9-C10-C11 144°	0.00
2	H15-O1-C2-C3 0°; C8-C9-C10-C11 -155°	0.54
3	H15-O1-C2-C3 179°; C8-C9-C10-C11 -36°	0.96
4	H15-O1-C2-C3 178°; C8-C9-C10-C11 -147°	1.47
5	H15-O1-C2-C3 175°; C8-C9-C10-C11 148°	1.71

**Oc1cccc2ccc(Cl)cc12**

conformer	shape	relative energy (kcal/mol)
1	H13-O1-C2-C3 -1°	0.00
2	H13-O1-C2-C3 -180°	1.53

**Sc1ccc2cccc(S)c2c1**

conformer	shape	relative energy (kcal/mol)
1	H13-S1-C2-C3 178°; C8-C9-S10-H19 128°	0.00
2	H13-S1-C2-C3 15°; C8-C9-S10-H19 130°	0.18

**C#CCc1ccc(C(=O)OC)cc1**

conformer	shape	relative energy (kcal/mol)
1	C2-C3-C4-C5 2°; C6-C7-C8-O9 179°; C7-C8-O10-C11 -180°	0.00
2	C2-C3-C4-C5 -7°; C6-C7-C8-O9 1°; C7-C8-O10-C11 -180°	0.08
3	C2-C3-C4-C5 156°; C6-C7-C8-O9 178°; C7-C8-O10-C11 179°	0.17
4	C2-C3-C4-C5 -88°; C6-C7-C8-O9 -179°; C7-C8-O10-C11 180°	0.62

**C#CCc1ccc(C(F)F)cc1**

conformer	shape	relative energy (kcal/mol)
1	C2-C3-C4-C5 89°; C6-C7-C8-F9 32°	0.00
2	C2-C3-C4-C5 -90°; C6-C7-C8-F9 151°	0.09